Isomers (computed, gas phase, 298.15 K)

C7H10N2O (±1.9 kJ/mol):

{"isomer": "CN1CC[C@@H](C#N)CC1=O", "enthalpy_above_the_lowest_of_these_kj_per_mol": 0.0}
{"isomer": "C#CN1CC[C@@H](N)CC1=O", "enthalpy_above_the_lowest_of_these_kj_per_mol": 177.0}
{"isomer": "C#C[C@@H]1CCN(N)C(=O)C1", "enthalpy_above_the_lowest_of_these_kj_per_mol": 215.6}

C13H19N4OP (±1.2 kJ/mol):

{"isomer": "C#C[C@@H]1C[C@H](P(C)C)N[C@](O)(Nc2cnccn2)C1", "enthalpy_above_the_lowest_of_these_kj_per_mol": 0.0}
{"isomer": "C#C[C@@H]1C[C@H](P(C)C)N[C@@](O)(Nc2cnccn2)C1", "enthalpy_above_the_lowest_of_these_kj_per_mol": 9.8}
{"isomer": "C#C[C@@H]1C[C@@H](P(C)C)N[C@@](O)(Nc2cnccn2)C1", "enthalpy_above_the_lowest_of_these_kj_per_mol": 10.3}
{"isomer": "C#C[C@@H]1C[C@@H](P(C)C)N[C@](O)(Nc2cnccn2)C1", "enthalpy_above_the_lowest_of_these_kj_per_mol": 18.4}

C15H10N6O (±4 kJ/mol):

{"isomer": "O=C(Nc1ccc2cnc3cnccc3c2n1)n1ccnc1", "enthalpy_above_the_lowest_of_these_kj_per_mol": 0.0}
{"isomer": "O=C(Nc1[nH]cc2ccccc12)c1cnc2ncnnc2c1", "enthalpy_above_the_lowest_of_these_kj_per_mol": 175.6}
{"isomer": "C#Cc1nnc2c(C)nc(NC(=O)c3cccnc3)cc2n1", "enthalpy_above_the_lowest_of_these_kj_per_mol": 301.8}
{"isomer": "Nc1c(/C=C/c2cc3nnoc3nn2)ccc2cnccc12", "enthalpy_above_the_lowest_of_these_kj_per_mol": 367.0}
{"isomer": "O=C(Nc1ccn[nH]1)c1ccnc(C#Cc2ccnnc2)c1", "enthalpy_above_the_lowest_of_these_kj_per_mol": 369.3}

C9H14N2O (±0.9 kJ/mol):

{"isomer": "C=CCC/C(=N\\CCC#N)OC", "enthalpy_above_the_lowest_of_these_kj_per_mol": 0.0}
{"isomer": "C=CCC/C(=N/CCC#N)OC", "enthalpy_above_the_lowest_of_these_kj_per_mol": 16.2}

C11H13NO2 (±1 kJ/mol):

{"isomer": "C/N=C(\\COc1ccccc1)[C@@H]1CO1", "enthalpy_above_the_lowest_of_these_kj_per_mol": 0.0}
{"isomer": "C/N=C(/COc1ccccc1)[C@@H]1CO1", "enthalpy_above_the_lowest_of_these_kj_per_mol": 4.4}

C5H8N2 (±0.7 kJ/mol):

{"isomer": "N#C[C@@H]1C[C@@H]1CN", "enthalpy_above_the_lowest_of_these_kj_per_mol": 0.0}
{"isomer": "N#C[C@@H]1C[C@H]1CN", "enthalpy_above_the_lowest_of_these_kj_per_mol": 2.6}